## Computed enthalpies of isomers (isolated molecules, 298.15 K)

### C5H8ClNO (±0.18 kcal/mol)

| isomer | enthalpy above the lowest of these (kcal/mol) |
| --- | --- |
| NC(=O)C/C=C\CCl | 0.8 |
| NC(=O)C/C=C/CCl | 0.0 |

### C8H14N2O2 (±0.5 kcal/mol)

| isomer | enthalpy above the lowest of these (kcal/mol) |
| --- | --- |
| CCN(C)[C@H](OC)c1ccon1 | 46.3 |
| CN[C@H](O)C(C)(C)c1ncco1 | 0.0 |

### C14H17NOS (±0.7 kcal/mol)

| isomer | enthalpy above the lowest of these (kcal/mol) |
| --- | --- |
| C#CCS[C@H](N[C@@H]1CCOC1)c1ccccc1 | 76.4 |
| CSc1cc(N(C)C)c(Cc2ccccc2)o1 | 43.3 |
| c1cc2c(c(O[C@H]3C[C@H]4SCC[C@H]43)c1)NCC2 | 37.5 |
| CC(C)(C)Oc1c[nH]cc1Sc1ccccc1 | 28.2 |
| CC(C)c1csc(C[C@H](O)c2ccccn2)c1 | 16.3 |
| O=C(N[C@H]1C[C@@H]2CCS[C@@H]2C1)c1ccccc1 | 0.0 |

### C11H14ClN (±0.2 kcal/mol)

| isomer | enthalpy above the lowest of these (kcal/mol) |
| --- | --- |
| CN(/C=C\Cl)CCc1ccccc1 | 1.7 |
| CN(/C=C/Cl)CCc1ccccc1 | 0.0 |

### C7H11NO2 (±0.5 kcal/mol)

| isomer | enthalpy above the lowest of these (kcal/mol) |
| --- | --- |
| COCC#CCNC(C)=O | 57.8 |
| CO[C@H]1C(=O)N[C@@H]1C1CC1 | 53.0 |
| C#CCOC(=O)NCCC | 42.8 |
| C=C[C@](O)(CCC#N)OC | 36.5 |
| C#CC[C@H](N)CCC(=O)O | 35.8 |
| CC(=O)CC(=O)/C=C/CN | 28.5 |
| CC(C)C[C@](O)(C#N)C=O | 27.5 |
| N#CCCCCCC(=O)O | 0.0 |

### C10H16 (±0.5 kcal/mol)

| isomer | enthalpy above the lowest of these (kcal/mol) |
| --- | --- |
| C[C@H]1C[C@@H]1/C=C\C1CCC1 | 17.9 |
| C=C[C@H]1CC[C@@H](C2CC2)C1 | 1.3 |
| C#C[C@@H]1CC[C@H](CC)CC1 | 0.0 |

### C10H7ClN4O5 (±0.3 kcal/mol)

| isomer | enthalpy above the lowest of these (kcal/mol) |
| --- | --- |
| O=COc1nnoc1Oc1c2c(nn1/C=C/O)C[C@H]2Cl | 7.2 |
| O=COc1nnoc1Oc1c2c(nn1/C=C\O)C[C@H]2Cl | 0.0 |

### C10H17NO2 (±0.2 kcal/mol)

| isomer | enthalpy above the lowest of these (kcal/mol) |
| --- | --- |
| C=CO[C@H](/C=C\C(C)(C)C)C(N)=O | 3.5 |
| C=CO[C@H](/C=C/C(C)(C)C)C(N)=O | 0.0 |